Distorted molecules: calculated positions (Å) and forces (eV/Å, ±0.009); atoms in the order of the SMILES, hydrogens last

## NC(=O)[C@@H](C=O)/C=C\CC(=O)O

Energy above the relaxed shape: 3.72 eV

atom  x (Å)  y (Å)  z (Å)  Fx (eV/Å)  Fy (eV/Å)  Fz (eV/Å)
N1    2.22   -1.83  -0.49  1.30       10.31      -0.09
C2    1.07   -1.26  -0.02  5.52       4.29       -1.18
O3    0.09   -1.80  0.29   -4.34      -3.29      1.27
C4    1.05   0.36   0.19   4.27       -1.93      -4.42
C5    2.47   1.17   0.02   -3.29      -1.67      0.41
O6    3.43   0.61   -0.49  -0.32      2.23       0.79
C7    0.15   0.89   -0.82  -4.57      2.08       -0.42
C8    -1.22  1.19   -0.58  3.81       -2.06      1.43
C9    -1.90  0.77   0.66   0.12       0.25       3.02
C10   -2.91  -0.38  0.37   -6.21      7.66       1.97
O11   -4.12  -0.03  0.39   2.28       -0.41      -0.76
O12   -2.62  -1.56  0.35   7.04       -5.11      -0.04
H13   2.28   -2.72  -0.54  0.47       -7.73      -0.61
H14   3.11   -1.14  -0.78  -3.40      -2.35      1.26
H15   0.75   0.44   1.13   -1.50      0.72       4.09
H16   2.16   2.24   0.43   2.05       -1.32      -1.03
H17   0.50   1.11   -1.81  0.35       -0.12      -0.19
H18   -1.98  1.45   -1.24  -0.26      0.87       -1.87
H19   -2.40  1.64   1.26   0.13       -1.49      -1.74
H20   -1.25  0.40   1.52   -0.09      0.05       -1.29
H21   -1.48  -1.53  0.45   -3.35      -0.97      -0.61

## C=C(CCl)CO/C=C/C#N

Energy above the relaxed shape: 0.45 eV

atom  x (Å)  y (Å)  z (Å)  Fx (eV/Å)  Fy (eV/Å)  Fz (eV/Å)
C1    -2.51  -0.26  -1.17  2.18       0.16       0.97
C2    -1.46  -0.70  -0.45  -0.06      1.67       -1.56
C3    -1.49  -1.94  0.30   -2.04      -0.35      3.23
Cl4   -0.35  -3.15  -0.23  0.58       -0.69      -0.52
C5    -0.15  0.06   -0.43  -0.18      -0.23      -0.63
O6    0.15   0.34   0.92   1.49       0.78       0.58
C7    1.36   1.00   1.12   -2.87      -1.31      1.53
C8    2.17   1.40   0.16   2.31       1.19       1.90
C9    3.38   2.05   0.62   0.63       0.30       -0.50
N10   4.39   2.58   0.90   -1.13      -0.55      -0.15
H11   -2.47  0.66   -1.72  0.08       0.31       -0.11
H12   -3.40  -0.79  -1.19  -1.42      -0.93      -0.11
H13   -1.24  -1.76  1.42   -0.35      -0.15      -1.76
H14   -2.55  -2.35  0.30   1.36       0.15       -0.14
H15   -0.23  1.01   -0.99  -0.07      -0.25      0.06
H16   0.66   -0.55  -0.86  -0.32      0.17       0.10
H17   1.51   1.16   2.20   0.09       0.03       -0.82
H18   2.07   1.20   -0.84  -0.29      -0.28      -2.07